# Vibrations, calculated (gas phase, harmonic)

## CC(=O)N[C@@H](N)C[Si](C)(C)C, C7H18N2OSi

Harmonic vibrations (cm^-1): 43, 47, 57, 79, 101, 123, 154, 161, 168, 180, 185, 191, 212, 227, 268, 297, 353, 385, 400, 473, 521, 618, 620, 672, 678, 692, 702, 709, 721, 776, 816, 865, 870, 881, 909, 955, 985, 1007, 1059, 1071, 1090, 1174, 1232, 1268, 1283, 1286, 1293, 1304, 1385, 1408, 1429, 1455, 1457, 1463, 1465, 1470, 1475, 1478, 1482, 1494, 1535, 1661, 1732, 3000, 3024, 3027, 3027, 3055, 3056, 3077, 3103, 3106, 3106, 3109, 3120, 3130, 3134, 3157, 3486, 3574, 3649
Zero-point energy: 6.788 eV
Entropy at 298.15 K (vibrations below 60 cm^-1 counted as 60): 531.6 J/(mol K)
Rotational constants (GHz): 1.989, 0.405, 0.389

## CC(=O)N[C@@H](N)Cc1ccc(F)cc1, C10H13FN2O

Harmonic vibrations (cm^-1): 34, 42, 50, 59, 76, 95, 184, 194, 272, 286, 325, 356, 395, 424, 428, 456, 476, 490, 520, 559, 626, 645, 657, 726, 789, 835, 844, 865, 874, 908, 960, 965, 983, 1002, 1028, 1035, 1061, 1092, 1118, 1146, 1177, 1201, 1233, 1260, 1264, 1296, 1320, 1331, 1341, 1382, 1407, 1431, 1450, 1480, 1486, 1493, 1539, 1553, 1642, 1658, 1660, 1737, 3036, 3052, 3058, 3110, 3140, 3152, 3178, 3178, 3215, 3215, 3504, 3587, 3641
Zero-point energy: 6.031 eV
Entropy at 298.15 K (vibrations below 60 cm^-1 counted as 60): 497.6 J/(mol K)
Rotational constants (GHz): 1.967, 0.278, 0.258

## CC(=O)N[C@@H](N)Cc1cccs1, C8H12N2OS

Harmonic vibrations (cm^-1): 33, 46, 55, 62, 111, 134, 175, 246, 290, 324, 361, 403, 429, 471, 513, 522, 579, 630, 638, 657, 708, 713, 765, 837, 868, 874, 908, 915, 961, 1009, 1023, 1057, 1060, 1086, 1103, 1144, 1169, 1207, 1262, 1279, 1296, 1344, 1382, 1399, 1406, 1421, 1478, 1482, 1486, 1495, 1538, 1578, 1669, 1739, 3040, 3055, 3056, 3110, 3134, 3158, 3200, 3224, 3255, 3495, 3581, 3604
Zero-point energy: 5.347 eV
Entropy at 298.15 K (vibrations below 60 cm^-1 counted as 60): 472.2 J/(mol K)
Rotational constants (GHz): 1.323, 0.497, 0.435

## CC(=O)NC[C@@H](N)[SiH3], C4H12N2OSi

Harmonic vibrations (cm^-1): 11, 55, 60, 94, 127, 186, 223, 262, 287, 327, 415, 514, 520, 593, 621, 649, 666, 736, 888, 922, 936, 948, 956, 970, 1000, 1021, 1060, 1107, 1125, 1195, 1235, 1275, 1333, 1354, 1391, 1408, 1478, 1496, 1517, 1551, 1663, 1744, 2237, 2262, 2269, 2967, 2995, 3055, 3113, 3131, 3162, 3482, 3572, 3634
Zero-point energy: 4.451 eV
Entropy at 298.15 K (vibrations below 60 cm^-1 counted as 60): 434.9 J/(mol K)
Rotational constants (GHz): 2.679, 0.899, 0.844